**Computed conformers of C[C@@H](O)CC1CC1 (gas phase, atoms numbered as in the SMILES, hydrogens last, machine-learned potential, ±0.1 kcal/mol)**

conformer  shape                                                     relative energy (kcal/mol)
1          C1-C2-O3-H12 171°; C1-C2-C4-C5 179°; C2-C4-C5-C6 158°     0.00
2          C1-C2-O3-H12 -174°; C1-C2-C4-C5 -178°; C2-C4-C5-C6 -148°  0.72
3          C1-C2-O3-H12 179°; C1-C2-C4-C5 67°; C2-C4-C5-C6 -91°      1.27
4          C1-C2-O3-H12 -178°; C1-C2-C4-C5 -57°; C2-C4-C5-C6 165°    1.63
5          C1-C2-O3-H12 -58°; C1-C2-C4-C5 172°; C2-C4-C5-C6 155°     1.70